Tautomers, computed (isolated molecules, 298.15 K, ±2 kJ/mol):

| tautomer A | tautomer B | ΔH (A to B) (kJ/mol) | ΔG (A to B) (kJ/mol) | B at equilibrium (%) |
| --- | --- | --- | --- | --- |
| O=C(CCl)c1cccc(Cl)c1 | OC(=CCl)c1cccc(Cl)c1 | 24.6 | 25.3 | <1 |
| O=C(CCl)c1cccc(S)c1 | OC(=CCl)c1cccc(S)c1 | 25.9 | 26.2 | <1 |
| O=C(CCl)c1cccc(S)c1 | OC(=CCl)C1=CC=CC(=S)C1 | 118.8 | 119.6 | <1 |
| O=C(CCl)c1cccc(S)c1 | O=C(CCl)C1=CC=CC(=S)C1 | 100.5 | 99.6 | <1 |
| O=C(CCl)c1cccc([N+](=O)[O-])c1 | O=[N+]([O-])c1cccc(C(O)=CCl)c1 | 23.1 | 23.9 | <1 |
| O=C(CCl)c1ccccc1 | OC(=CCl)c1ccccc1 | 26.4 | 27.1 | <1 |
| O=C(CF)c1cccc(-c2ccccc2)c1 | OC(=CF)c1cccc(-c2ccccc2)c1 | 34.5 | 35.8 | <1 |
| O=C(CF)c1cccc(C(F)(F)F)c1 | OC(=CF)c1cccc(C(F)(F)F)c1 | 31.5 | 32.8 | <1 |
| O=C(CF)c1cccc(C2CC2)c1 | OC(=CF)c1cccc(C2CC2)c1 | 35.5 | 36.9 | <1 |
| O=C(CF)c1cccc(CO)c1 | OCc1cccc(C(O)=CF)c1 | 52.1 | 53.6 | <1 |
| O=C(CO)c1cccc(-c2ccccc2)c1 | O=CC(O)c1cccc(-c2ccccc2)c1 | 23.8 | 23.8 | <1 |
| O=C(CO)c1cccc(-c2ccccc2)c1 | OC=C(O)c1cccc(-c2ccccc2)c1 | 43.1 | 41.4 | <1 |
| O=C(CO)c1cccc(Br)c1 | OC=C(O)c1cccc(Br)c1 | 39.2 | 37.5 | <1 |
| O=C(CO)c1cccc(Br)c1 | O=CC(O)c1cccc(Br)c1 | 21.7 | 22.1 | <1 |
| O=C(CO)c1cccc(C(F)(F)F)c1 | OC=C(O)c1cccc(C(F)(F)F)c1 | 37.5 | 35.5 | <1 |
| O=C(CO)c1cccc(C(F)(F)F)c1 | O=CC(O)c1cccc(C(F)(F)F)c1 | 21.1 | 21.4 | <1 |
| O=C(CO)c1cccc(CO)c1 | O=CC(O)c1cccc(CO)c1 | 23.7 | 23.8 | <1 |
| O=C(CO)c1cccc(CO)c1 | OC=C(O)c1cccc(CO)c1 | 42.4 | 40.8 | <1 |